Effects of one substituent, calculated (gas phase, 298.15 K, from a machine-learned potential, ±0.02 eV)

Bond dissociation enthalpy

substituent	molecule	product	bond dissociation enthalpy (eV)
methylsulfonyl	CCCNCS(C)(=O)=O	CCC[N]CS(C)(=O)=O + [H]	4.107
hydroxy	CCCNCO	CCC[N]CO + [H]	4.136
acetoxy	CCCNCOC(C)=O	CCC[N]COC(C)=O + [H]	4.273
cyclopropyl	CCCNCC1CC1	CCC[N]CC1CC1 + [H]	4.065
cyano	CCCNCC#N	CCC[N]CC#N + [H]	4.192
amino	CCCNCN	CCC[N]CN + [H]	4.050
acetamido	CCCNCNC(C)=O	CCC[N]CNC(C)=O + [H]	4.096
carbamoyl	CCCNCC(N)=O	CCC[N]CC(N)=O + [H]	4.062
carboxy	CCCNCC(=O)O	CCC[N]CC(=O)O + [H]	4.101
tert-butyl	CCCNCC(C)(C)C	CCC[N]CC(C)(C)C + [H]	4.014
methoxycarbonyl	CCCNCC(=O)OC	CCC[N]CC(=O)OC + [H]	4.202
acetyl	CCCNCC(C)=O	CCC[N]CC(C)=O + [H]	4.112

Deprotonation enthalpy

substituent	molecule	product	deprotonation enthalpy (eV)
methylthio	CSc1ccc(O)[nH]1	CSc1ccc(O)[n-]1	14.991
H	Oc1ccc[nH]1	Oc1ccc[n-]1	15.287
methoxycarbonyl	COC(=O)c1ccc(O)[nH]1	COC(=O)c1ccc(O)[n-]1	14.847
allyl	C=CCc1ccc(O)[nH]1	C=CCc1ccc(O)[n-]1	15.203
ethyl	CCc1ccc(O)[nH]1	CCc1ccc(O)[n-]1	15.237
tert-butyl	CC(C)(C)c1ccc(O)[nH]1	CC(C)(C)c1ccc(O)[n-]1	15.158
aminomethyl	NCc1ccc(O)[nH]1	NCc1ccc(O)[n-]1	15.134
methoxy	COc1ccc(O)[nH]1	COc1ccc(O)[n-]1	15.149
cyano	N#Cc1ccc(O)[nH]1	N#Cc1ccc(O)[n-]1	14.419

Hydrolysis of the C(=O)-O bond with O

substituent	molecule	product	reaction enthalpy (eV)
methylthio	CSCOC(=O)C(N)C#N	CSCO + N#CC(N)C(=O)O	0.151
fluoro	N#CC(N)C(=O)OCF	N#CC(N)C(=O)O + OCF	-0.032
hydroxy	N#CC(N)C(=O)OCO	N#CC(N)C(=O)O + OCO	0.145
methylsulfonyl	CS(=O)(=O)COC(=O)C(N)C#N	CS(=O)(=O)CO + N#CC(N)C(=O)O	-0.007
acetyl	CC(=O)COC(=O)C(N)C#N	CC(=O)CO + N#CC(N)C(=O)O	0.070
isopropyl	CC(C)COC(=O)C(N)C#N	CC(C)CO + N#CC(N)C(=O)O	0.283
H	COC(=O)C(N)C#N	CO + N#CC(N)C(=O)O	0.253
phenyl	N#CC(N)C(=O)OCc1ccccc1	N#CC(N)C(=O)O + OCc1ccccc1	0.236
trifluoromethyl	N#CC(N)C(=O)OCC(F)(F)F	N#CC(N)C(=O)O + OCC(F)(F)F	0.052
acetamido	CC(=O)NCOC(=O)C(N)C#N	CC(=O)NCO + N#CC(N)C(=O)O	0.138
aminomethyl	N#CC(N)C(=O)OCCN	N#CC(N)C(=O)O + NCCO	0.170
formyl	N#CC(N)C(=O)OCC=O	N#CC(N)C(=O)O + O=CCO	0.056